Vibrations of NC/C(=N/[C@@H]1CCCC[C@H]1O)[C@@H]1C[C@@H](S(N)(=O)=O)N1, C11H22N4O3S, computed (isolated molecules, harmonic)

Vibrational wavenumbers, cm⁻¹: 11, 33, 39, 55, 77, 82, 113, 128, 166, 169, 192, 219, 235, 250, 270, 277, 290, 327, 345, 372, 384, 401, 420, 423, 441, 461, 484, 524, 545, 560, 566, 581, 650, 666, 698, 725, 784, 804, 856, 866, 879, 894, 907, 918, 945, 952, 968, 980, 991, 1036, 1047, 1058, 1060, 1077, 1087, 1093, 1106, 1109, 1122, 1137, 1150, 1163, 1170, 1189, 1235, 1241, 1257, 1261, 1277, 1282, 1294, 1300, 1315, 1325, 1336, 1346, 1354, 1360, 1371, 1381, 1387, 1396, 1410, 1415, 1421, 1444, 1483, 1492, 1493, 1494, 1498, 1510, 1593, 1639, 1710, 2989, 2993, 3007, 3022, 3027, 3029, 3035, 3073, 3080, 3081, 3084, 3085, 3094, 3105, 3121, 3172, 3510, 3524, 3531, 3601, 3642, 3802
Zero-point energy: 923.8 kJ/mol
Entropy at 298.15 K (vibrations below 60 cm^-1 counted as 60): 599.2 J/(mol K)
Rotational constants (GHz): 0.495, 0.201, 0.167